Geometry and vibrations, calculated (gas phase, Å, at the energy minimum)

**CC(=O)O[C@H]1CCC[C@@H](c2ccccc2)C1, C14H18O2**

34
CC(=O)O[C@H]1CCC[C@@H](c2ccccc2)C1
H -1.885 -1.258 4.342
H 4.967 -0.595 -1.374
C -1.315 -0.405 -2.128
H -2.797 0.092 -0.630
H 5.110 -0.691 -3.148
C 0.112 -0.940 -2.209
H -1.353 0.589 -2.583
O 2.775 0.327 -3.374
C -1.787 -0.318 -0.682
C -0.842 0.544 0.160
C -1.653 1.889 2.133
H -2.505 0.949 5.276
C 3.141 -0.336 -2.437
H -1.831 -1.323 -0.253
H -2.352 2.968 3.849
H -0.851 1.554 -0.263
C 1.037 -0.069 -1.383
C 0.591 0.010 0.063
O 2.373 -0.616 -1.370
H 1.088 0.929 -1.822
H -1.984 -1.042 -2.708
H 4.406 -2.033 -2.212
C -1.819 -0.372 3.727
H -1.590 2.774 1.512
C 4.501 -0.952 -2.290
C -1.388 -0.477 2.410
H 0.644 -0.990 0.501
C -1.300 0.653 1.593
H -1.121 -1.448 2.016
H 0.150 -1.958 -1.809
H 1.271 0.649 0.628
H 0.460 -0.969 -3.240
C -2.169 0.868 4.253
C -2.083 1.999 3.452

Harmonic vibrations (cm^-1): 29, 42, 55, 57, 89, 105, 119, 208, 223, 246, 283, 309, 318, 367, 410, 464, 473, 487, 527, 546, 612, 622, 628, 676, 712, 771, 795, 838, 857, 872, 892, 914, 921, 938, 961, 987, 989, 1004, 1014, 1020, 1051, 1058, 1072, 1078, 1089, 1097, 1119, 1164, 1173, 1175, 1200, 1226, 1233, 1274, 1286, 1291, 1300, 1316, 1343, 1352, 1358, 1374, 1381, 1390, 1405, 1406, 1421, 1481, 1487, 1488, 1488, 1491, 1498, 1510, 1533, 1632, 1653, 1794, 3010, 3024, 3028, 3032, 3037, 3064, 3066, 3080, 3086, 3093, 3106, 3141, 3168, 3172, 3180, 3186, 3195, 3207
Zero-point energy: 771 kJ/mol
Entropy at 298.15 K (vibrations below 60 cm^-1 counted as 60): 516.1 J/(mol K)
Rotational constants (GHz): 1.203, 0.233, 0.216

**CC(C)(C)[C@H]1CCC[C@H](C(F)(F)F)C1, C11H19F3**

33
CC(C)(C)[C@H]1CCC[C@H](C(F)(F)F)C1
H -0.727 0.543 -2.749
F 0.342 -2.895 -0.774
H 0.897 0.855 1.685
H 1.963 -1.818 0.684
C 0.258 -1.812 2.009
H -1.487 0.195 1.078
H -1.524 2.298 0.464
H 0.602 -0.511 -1.016
C -0.563 2.579 0.032
H 0.448 -2.817 2.386
H 0.136 2.772 0.845
C -0.035 1.515 -0.931
H 2.188 0.632 0.516
C -1.076 -0.473 0.317
C 1.275 2.018 -1.543
H 1.087 2.912 -2.139
H -1.107 2.264 -2.651
H -2.039 1.110 -1.710
C -0.754 -2.967 -0.003
H -0.085 -1.216 2.859
H -1.832 -0.567 -0.460
H -1.811 -2.083 1.519
H 2.270 -1.112 2.258
C 1.256 0.203 0.882
C -0.886 -1.836 0.993
H 2.010 2.280 -0.783
C 0.211 0.151 -0.235
F -1.805 -3.008 -0.835
F -0.708 -4.156 0.618
H -0.710 3.518 -0.505
H 1.714 1.264 -2.198
C -1.039 1.342 -2.073
C 1.532 -1.182 1.458

Harmonic vibrations (cm^-1): 19, 51, 76, 116, 175, 217, 235, 250, 259, 271, 274, 294, 322, 332, 353, 392, 418, 444, 472, 480, 514, 541, 569, 599, 718, 766, 789, 825, 875, 885, 913, 939, 947, 950, 957, 965, 1015, 1040, 1053, 1076, 1088, 1107, 1135, 1158, 1166, 1195, 1217, 1234, 1262, 1269, 1280, 1310, 1324, 1331, 1347, 1363, 1384, 1390, 1394, 1403, 1404, 1411, 1431, 1440, 1486, 1491, 1491, 1492, 1498, 1502, 1510, 1515, 1519, 1528, 3014, 3025, 3026, 3028, 3034, 3034, 3042, 3048, 3058, 3089, 3093, 3097, 3099, 3101, 3104, 3108, 3114, 3118, 3120
Zero-point energy: 758 kJ/mol
Entropy at 298.15 K (vibrations below 60 cm^-1 counted as 60): 489.9 J/(mol K)
Rotational constants (GHz): 1.147, 0.443, 0.387

**CC(C)(C)[C@H]1CCC[C@@H](C(F)(F)F)C1, C11H19F3**

33
CC(C)(C)[C@H]1CCC[C@@H](C(F)(F)F)C1
H 1.308 0.248 -0.928
F -0.226 -1.000 -4.376
C 0.476 -0.185 1.758
H -2.671 0.441 -0.966
H 1.500 -1.669 2.949
C 1.048 -1.589 1.960
H 0.264 -2.346 1.888
H -0.273 1.578 -2.469
C 0.515 -0.493 -0.795
C 1.626 0.822 1.782
C -1.869 1.175 -1.085
C -1.025 1.209 0.184
H 1.269 1.847 1.679
H -1.088 -1.313 -1.971
H -2.348 2.142 -1.244
C -1.030 0.809 -2.302
H -1.649 0.760 -3.197
F 1.080 -2.121 -3.084
C 0.505 -0.922 -3.255
C -0.333 -0.527 -2.065
H 2.349 0.629 0.989
H 2.156 0.752 2.733
H -1.658 1.474 1.030
H 0.071 -0.055 3.876
H -0.810 1.138 2.932
H 0.994 -1.461 -0.660
H -1.111 -0.892 0.526
F 1.493 -0.047 -3.495
C -0.326 -0.129 0.432
C -0.457 0.108 2.936
H 1.820 -1.828 1.230
H -1.327 -0.552 2.919
H -0.274 1.998 0.086

Harmonic vibrations (cm^-1): 18, 54, 99, 116, 122, 209, 236, 244, 259, 269, 274, 290, 319, 338, 352, 388, 408, 448, 460, 476, 498, 529, 570, 592, 693, 769, 807, 846, 881, 891, 919, 948, 950, 955, 960, 964, 1011, 1040, 1049, 1074, 1103, 1128, 1132, 1146, 1166, 1205, 1223, 1248, 1264, 1283, 1290, 1297, 1314, 1331, 1345, 1355, 1376, 1386, 1389, 1401, 1402, 1405, 1429, 1432, 1487, 1492, 1492, 1495, 1498, 1499, 1513, 1516, 1519, 1529, 2974, 3021, 3025, 3028, 3029, 3033, 3036, 3041, 3050, 3081, 3094, 3096, 3100, 3101, 3103, 3109, 3116, 3118, 3122
Zero-point energy: 758 kJ/mol
Entropy at 298.15 K (vibrations below 60 cm^-1 counted as 60): 492.7 J/(mol K)
Rotational constants (GHz): 1.171, 0.392, 0.337

**CC(C)(C)[C@H]1CCC[C@H](C(N)=O)C1, C11H21NO**

34
CC(C)(C)[C@H]1CCC[C@H](C(N)=O)C1
H 0.301 0.954 -3.712
H 2.521 0.940 3.715
C -0.221 0.183 -0.376
C 0.361 -0.735 0.698
H -0.362 1.958 -2.419
C -1.740 -0.064 -0.454
C 0.494 0.081 -1.743
H -0.085 -1.181 2.759
C 0.572 -1.361 -2.244
C 0.799 0.757 2.639
O 0.691 1.938 2.366
H 1.177 -1.982 -1.583
H -1.246 0.536 -2.980
H 0.046 -1.763 0.508
H -2.076 0.029 2.996
H -3.392 -0.227 0.937
H 1.896 1.668 -1.262
H -0.067 1.210 -0.032
H -1.561 1.279 1.876
C -0.137 -0.311 2.100
N 1.811 0.294 3.424
H 2.410 0.623 -2.591
C -0.252 0.931 -2.772
C -1.582 0.200 2.039
H -2.268 -1.562 1.024
H 1.032 -1.385 -3.233
H -0.415 -1.816 -2.329
H 2.524 0.053 -0.932
H -2.232 0.847 -0.797
H 1.931 -0.683 3.603
C 1.914 0.638 -1.619
H -1.961 -0.836 -1.194
H 1.451 -0.734 0.684
C -2.332 -0.478 0.901

Harmonic vibrations (cm^-1): 39, 53, 70, 104, 137, 186, 209, 235, 260, 262, 281, 289, 315, 334, 351, 357, 380, 445, 448, 505, 523, 553, 598, 635, 741, 776, 787, 827, 882, 894, 935, 946, 950, 951, 960, 968, 1026, 1038, 1055, 1074, 1080, 1100, 1126, 1136, 1183, 1213, 1221, 1246, 1266, 1274, 1292, 1302, 1312, 1339, 1356, 1369, 1377, 1392, 1400, 1402, 1407, 1430, 1436, 1484, 1490, 1491, 1496, 1498, 1508, 1512, 1517, 1520, 1525, 1625, 1759, 3019, 3024, 3026, 3028, 3030, 3031, 3038, 3044, 3050, 3076, 3084, 3091, 3096, 3099, 3101, 3103, 3107, 3111, 3112, 3609, 3752
Zero-point energy: 814 kJ/mol
Entropy at 298.15 K (vibrations below 60 cm^-1 counted as 60): 493.1 J/(mol K)
Rotational constants (GHz): 1.137, 0.565, 0.463